**Computed geometry and vibrations (gas phase, Å, at the energy minimum)**

**N#C/N=C\C=C/Oc1ccccc1, C10H8N2O**

Frequencies (harmonic, cm-1): 28, 45, 55, 104, 138, 166, 266, 302, 370, 413, 422, 455, 505, 540, 620, 626, 666, 703, 755, 770, 820, 840, 863, 918, 951, 967, 984, 999, 1005, 1018, 1042, 1064, 1099, 1173, 1188, 1201, 1253, 1285, 1324, 1353, 1379, 1450, 1493, 1530, 1625, 1643, 1646, 1686, 2238, 3177, 3178, 3190, 3196, 3205, 3211, 3213, 3218
Zero-point energy: 99.5 kcal/mol
Entropy at 298.15 K (vibrations below 60 cm^-1 counted as 60): 445.7 J/(mol K)
Rotational constants (GHz): 3.523, 0.282, 0.268

21
C10H8N2O
C -1.521 0.627 -0.769
H 2.226 0.275 1.975
H -0.681 -1.545 0.443
H 0.142 1.587 -4.125
H -1.973 0.391 0.184
C -1.695 1.488 -3.017
C 0.732 -1.300 2.015
C 0.171 -1.001 0.832
N 2.459 -0.798 3.664
H -2.296 1.892 -3.819
C 0.452 0.795 -2.163
H 0.329 -2.128 2.580
N 1.715 -2.701 5.113
C -0.159 0.449 -0.967
C 2.025 -1.831 4.408
C 1.850 -0.563 2.548
O 0.667 -0.035 0.034
H -3.349 1.287 -1.664
C -0.324 1.318 -3.188
H 1.516 0.648 -2.276
C -2.288 1.144 -1.809

**N#C/N=C\C=C\Oc1ccccc1, C10H8N2O**

Frequencies (harmonic, cm-1): 19, 46, 49, 112, 152, 222, 243, 279, 363, 417, 444, 457, 507, 511, 611, 624, 657, 705, 731, 785, 818, 843, 869, 930, 959, 961, 985, 1006, 1008, 1021, 1042, 1092, 1165, 1174, 1190, 1203, 1255, 1294, 1320, 1346, 1362, 1421, 1491, 1527, 1633, 1640, 1647, 1674, 2240, 3141, 3192, 3196, 3199, 3202, 3207, 3213, 3219
Zero-point energy: 99.5 kcal/mol
Entropy at 298.15 K (vibrations below 60 cm^-1 counted as 60): 443.7 J/(mol K)
Rotational constants (GHz): 1.276, 0.483, 0.398

21
C10H8N2O
N -3.550 -1.748 0.069
C 2.534 -0.347 -0.751
C 2.989 -0.172 0.551
C 0.719 1.136 -0.301
N -1.882 -3.424 0.896
H -1.002 -0.711 0.093
H 3.067 -0.997 -1.430
C 1.154 1.327 0.999
H -2.385 1.816 -1.040
H 1.017 0.189 -2.195
C 2.301 0.665 1.423
O -0.410 1.834 -0.737
C -1.800 -0.073 -0.262
C -2.621 -2.614 0.509
C -3.147 -0.573 -0.287
H -3.926 0.096 -0.642
H 2.655 0.804 2.434
H 3.877 -0.687 0.886
C 1.389 0.311 -1.188
C -1.580 1.186 -0.686
H 0.601 1.982 1.658